# Computed conformers (gas phase, atoms numbered as in the SMILES, hydrogens last, from a machine-learned potential, ±0.004 eV)

## N[C@@H]([SiH3])CC(=O)O

| conformer | shape | ΔE (eV) |
| --- | --- | --- |
| 1 | H8-N1-C2-Si3 55°; N1-C2-C4-C5 65°; C2-C4-C5-O6 2°; C4-C5-O7-H16 180° | 0.000 |
| 2 | H8-N1-C2-Si3 -68°; N1-C2-C4-C5 62°; C2-C4-C5-O6 8°; C4-C5-O7-H16 -179° | 0.017 |
| 3 | H8-N1-C2-Si3 69°; N1-C2-C4-C5 64°; C2-C4-C5-O6 143°; C4-C5-O7-H16 2°; hydrogen bond O7-H···N1 1.79 Å | 0.031 |
| 4 | H8-N1-C2-Si3 163°; N1-C2-C4-C5 -64°; C2-C4-C5-O6 -140°; C4-C5-O7-H16 -6°; hydrogen bond O7-H···N1 1.81 Å | 0.051 |
| 5 | H8-N1-C2-Si3 69°; N1-C2-C4-C5 -68°; C2-C4-C5-O6 -9°; C4-C5-O7-H16 179° | 0.052 |

## CC(C)(C)C[C@@H](C#N)N=O

| conformer | shape | ΔE (eV) |
| --- | --- | --- |
| 1 | C1-C2-C5-C6 64°; C2-C5-C6-C7 80°; C5-C6-N9-O10 104° | 0.000 |
| 2 | C1-C2-C5-C6 -68°; C2-C5-C6-C7 158°; C5-C6-N9-O10 133° | 0.014 |
| 3 | C1-C2-C5-C6 179°; C2-C5-C6-C7 78°; C5-C6-N9-O10 6° | 0.027 |
| 4 | C1-C2-C5-C6 55°; C2-C5-C6-C7 -66°; C5-C6-N9-O10 80° | 0.078 |

## CC(C)(C)[C@H]1C[C@H](S)C1

| conformer | shape | ΔE (eV) |
| --- | --- | --- |
| 1 | C1-C2-C5-C6 -173°; C6-C7-S8-H23 -54° | 0.000 |
| 2 | C1-C2-C5-C6 -55°; C6-C7-S8-H23 -166° | 0.016 |
| 3 | C1-C2-C5-C6 -54°; C6-C7-S8-H23 -50° | 0.035 |